Calculated proton affinities (isolated molecules, 298.15 K, from a machine-learned potential, ±2 kJ/mol)

**CC(C)CC(=O)NCCO**

ion formed: atom | proton affinity (kJ/mol)
CC(C)CC(=[OH+])NCCO: O | 929

**CSCC#CCC(N)=O**

CSCC#CCC(N)=[OH+]: O | 883

**O=C(Nc1ccncc1O)c1nnno1**

O=C(Nc1cc[nH+]cc1O)c1nnno1: N | 927
Oc1cnccc1NC(=[OH+])c1nnno1: O | 810
O=C(Nc1ccncc1O)c1[nH+]nno1: N | 799
O=C(Nc1ccncc1O)c1n[nH+]no1: N | 745
O=C(Nc1ccncc1O)c1nn[nH+]o1: N | 707

**c1cc(C2CC2)ncn1**

c1cc(C2CC2)nc[nH+]1: N | 927
c1cc(C2CC2)[nH+]cn1: N | 915

**C=CCC(C=C)SC=CC1CCC1**

C=CCC(C=C)[SH+]C=CC1CCC1: S | 874

**CC(=O)OC1CCC(O)C1**

CC(=[OH+])OC1CCC(O)C1: O | 896
CC(=O)[OH+]C1CCC(O)C1: O | 827

**CC(=O)NCNC(=O)OCCO**

CC(=O)NCNC(=[OH+])OCCO: O | 939
CC(=[OH+])NCNC(=O)OCCO: O | 912

**CN=Cc1ccc(C#N)cc1**

C[NH+]=Cc1ccc(C#N)cc1: N | 913
CN=Cc1ccc(C#[NH+])cc1: N | 820